Bonds broken and formed (calculated, gas phase, 298.15 K, bond dissociation enthalpies in kcal/mol, from a machine-learned potential, ±0.5 kcal/mol)

COc1ccon1 + CCl → C + ClCOc1ccon1: ΔH -3.9 kcal/mol
  broken: H-C in COc1ccon1 99.7, C-Cl in CCl 83.6
  formed: H-C in C 104.7, C-Cl in ClCOc1ccon1 82.5